**Conformers of C#CC[C@@H](NC(C)=O)OC(C)=O (calculated, isolated molecules, atoms numbered as in the SMILES, hydrogens last, ±0.4 kJ/mol)**

| conformer | shape | energy above the lowest (kJ/mol) |
| --- | --- | --- |
| 1 | C2-C3-C4-N5 -53°; C3-C4-N5-C6 -156°; C4-N5-C6-C7 -172°; C3-C4-O9-C10 81°; C4-O9-C10-C11 176° | 0.00 |
| 2 | C2-C3-C4-N5 -53°; C3-C4-N5-C6 -159°; C4-N5-C6-C7 -170°; C3-C4-O9-C10 82°; C4-O9-C10-C11 175° | 0.07 |
| 3 | C2-C3-C4-N5 61°; C3-C4-N5-C6 53°; C4-N5-C6-C7 172°; C3-C4-O9-C10 166°; C4-O9-C10-C11 179° | 5.97 |
| 4 | C2-C3-C4-N5 60°; C3-C4-N5-C6 -159°; C4-N5-C6-C7 -178°; C3-C4-O9-C10 85°; C4-O9-C10-C11 173° | 6.63 |
| 5 | C2-C3-C4-N5 -55°; C3-C4-N5-C6 -164°; C4-N5-C6-C7 16°; C3-C4-O9-C10 81°; C4-O9-C10-C11 180° | 7.13 |